**Conformers of O=C(Nc1ccccc1)Nc1ncc2c3c(ccc2n1)CSCC3 (calculated, gas phase, atoms numbered as in the SMILES, hydrogens last, from a machine-learned potential, ±0.4 kJ/mol)**

conformer: shape | energy above the lowest (kJ/mol)
1: O1-C2-N3-C4 1°; C2-N3-C4-C5 176°; O1-C2-N10-C11 179°; C2-N10-C11-N12 -179°; hydrogen bond N3-H···N20 1.88 Å | 0.00
2: O1-C2-N3-C4 1°; C2-N3-C4-C5 -176°; O1-C2-N10-C11 -178°; C2-N10-C11-N12 -2°; hydrogen bond N3-H···N12 1.89 Å | 1.39
3: O1-C2-N3-C4 0°; C2-N3-C4-C5 180°; O1-C2-N10-C11 178°; C2-N10-C11-N12 2°; hydrogen bond N3-H···N12 1.90 Å | 7.11